Calculated positions (Å), a relaxed molecule. Atoms in no particular order

{"atoms": ["H", "O", "C", "H", "C", "H", "F", "H", "Cl", "H", "H", "C", "N", "H"],
 "positions": [[-0.432, -0.808, -2.029], [-1.564, 0.247, 0.007], [0.646, 0.927, 0.717], [1.247, -0.394, -1.586], [-0.196, -0.104, -0.023], [-1.801, 0.434, 0.921], [0.038, 1.146, -2.044], [1.695, 0.649, 0.704], [0.148, 1.03, 2.431], [0.497, 1.908, 0.282], [0.02, -1.433, 1.495], [0.203, -0.106, -1.489], [0.093, -1.422, 0.485], [-0.591, -2.075, 0.126]]}

Bonds of each atom but hydrogen, with their lengths:
O2: C5 1.413, H6 0.963
C3: C5 1.523, H8 1.085, Cl9 1.788, H10 1.083
C5: O2 1.413, C3 1.523, C12 1.519, N13 1.442
F7: C12 1.379
Cl9: C3 1.788
C12: H1 1.090, H4 1.087, C5 1.519, F7 1.379
N13: C5 1.442, H11 1.013, H14 1.012

SMILES: N[C@](O)(CF)CCl

Atoms in the order of the SMILES: N13, C5, O2, C12, F7, C3, Cl9